Isomers, computed (isolated molecules, 298.15 K):

**C14H14 (±0.6 kcal/mol)**

isomer	ΔH relative to the lowest isomer listed (kcal/mol)
c1ccc2cc(CC3CC3)ccc2c1	26.8
c1ccc2cc3c(cc2c1)CCCC3	0.1
c1ccc2c3c(ccc2c1)CCCC3	0.0

**C7H10BrNOS (±0.2 kcal/mol)**

isomer	ΔH relative to the lowest isomer listed (kcal/mol)
C=C[C@H](NC(C)=O)S/C=C/Br	1.0
C=C[C@H](NC(C)=O)S/C=C\Br	0.0

**C5H8N2O (±0.18 kcal/mol)**

isomer	ΔH relative to the lowest isomer listed (kcal/mol)
N#C[C@H]1CO[C@@H](N)C1	0.1
N#C[C@H]1CO[C@H](N)C1	0.0

**C3H4ClNO (±0.3 kcal/mol)**

isomer	ΔH relative to the lowest isomer listed (kcal/mol)
NC(=C=O)CCl	14.3
N=C(Cl)CC=O	0.0